Enthalpies of isomers of C6H12O5 (calculated, isolated molecules, 298.15 K, ±0.9 kJ/mol)

isomer: relative enthalpy (kJ/mol)
O=C(O)CC[C@@H](O)[C@H](O)CO: 0
O=C(O)CC[C@@H](O)[C@@H](O)CO: 9